Calculated positions (Å), relaxed molecules. Atoms in the order of the SMILES, hydrogens last

C[C@H](F)OO:

atom  x (Å)   y (Å)   z (Å)
C1    -0.017  -0.859  -1.048
C2    -0.028  -0.169  0.286
F3    -1.329  -0.101  0.761
O4    0.446   1.115   0.090
O5    0.651   1.696   1.398
H6    -0.616  -0.293  -1.756
H7    -0.438  -1.854  -0.936
H8    1.002   -0.938  -1.417
H9    0.553   -0.669  1.059
H10   -0.222  2.074   1.564

C=CC/C=C\S[C@H](C=C)CN:

atom  x (Å)   y (Å)   z (Å)
C1    -4.115  -0.055  2.371
C2    -3.114  0.057   1.500
C3    -2.089  -1.008  1.247
C4    -0.711  -0.537  1.606
C5    0.374   -0.610  0.829
S6    0.406   -1.373  -0.751
C7    1.676   -0.342  -1.573
C8    2.995   -0.506  -0.883
C9    3.669   0.462   -0.260
C10   1.207   1.105   -1.745
N11   -0.009  1.283   -2.521
H12   -4.253  -0.959  2.951
H13   -4.825  0.746   2.522
H14   -2.999  0.977   0.935
H15   -2.106  -1.302  0.195
H16   -2.344  -1.894  1.834
H17   -0.593  -0.098  2.591
H18   1.331   -0.245  1.182
H19   1.736   -0.809  -2.560
H20   3.395   -1.513  -0.888
H21   4.613   0.253   0.221
H22   3.310   1.481   -0.218
H23   1.050   1.549   -0.760
H24   2.008   1.669   -2.225
H25   0.131   0.958   -3.469
H26   -0.747  0.713   -2.126

OCC[C@@H]1C=C[C@@H](c2cccs2)C=C1:

atom  x (Å)   y (Å)   z (Å)
O1    -0.157  -3.530  0.799
C2    -1.389  -3.215  0.168
C3    -2.204  -2.176  0.921
C4    -1.642  -0.742  0.852
C5    -1.609  -0.244  -0.562
C6    -0.519  0.219   -1.173
C7    0.826   0.336   -0.511
C8    1.352   1.747   -0.591
C9    2.484   2.187   -1.216
C10   2.675   3.593   -1.096
C11   1.680   4.189   -0.378
S12   0.512   3.054   0.152
C13   0.794   -0.150  0.912
C14   -0.302  -0.617  1.515
H15   0.366   -2.724  0.837
H16   -1.943  -4.151  0.127
H17   -1.221  -2.885  -0.862
H18   -3.215  -2.163  0.505
H19   -2.286  -2.484  1.965
H20   -2.345  -0.117  1.415
H21   -2.543  -0.286  -1.111
H22   -0.577  0.559   -2.200
H23   1.547   -0.269  -1.073
H24   3.153   1.526   -1.747
H25   3.509   4.130   -1.521
H26   1.570   5.232   -0.134
H27   1.724   -0.082  1.462
H28   -0.240  -0.937  2.548

NC/C=C\[C@H](O)c1ccco1:

atom  x (Å)   y (Å)   z (Å)
N1    2.599   0.900   1.521
C2    2.821   -0.032  0.397
C3    1.838   -1.168  0.459
C4    0.526   -1.021  0.258
C5    -0.118  0.308   -0.069
O6    -0.219  1.140   1.070
C7    -1.497  0.135   -0.600
C8    -2.708  0.572   -0.181
C9    -3.660  0.057   -1.124
C10   -2.948  -0.648  -2.033
O11   -1.619  -0.615  -1.731
H12   3.268   1.659   1.481
H13   2.756   0.418   2.398
H14   2.679   0.537   -0.522
H15   3.839   -0.429  0.378
H16   2.222   -2.145  0.725
H17   -0.130  -1.876  0.363
H18   0.485   0.802   -0.844
H19   0.693   1.238   1.399
H20   -2.886  1.182   0.684
H21   -4.726  0.195   -1.121
H22   -3.214  -1.207  -2.910

C/C=C/C=C\N:

atom  x (Å)   y (Å)   z (Å)
C1    -0.031  1.840   -2.002
C2    -0.713  0.918   -1.045
C3    -0.082  0.178   -0.122
C4    -0.750  -0.713  0.806
C5    -0.130  -1.497  1.706
N6    1.239   -1.553  1.946
H7    -0.215  1.545   -3.035
H8    -0.400  2.862   -1.894
H9    1.045   1.849   -1.837
H10   -1.795  0.848   -1.113
H11   0.998   0.265   -0.061
H12   -1.830  -0.748  0.777
H13   -0.719  -2.115  2.369
H14   1.558   -2.431  2.320
H15   1.823   -1.246  1.186

C=CC/C=C\O[C@H](C=C)CN:

atom  x (Å)   y (Å)   z (Å)
C1    -2.779  0.517   1.357
C2    -2.334  1.710   0.971
C3    -0.911  2.197   1.067
C4    0.022   1.286   1.805
C5    0.618   0.242   1.229
O6    0.393   -0.049  -0.081
C7    1.052   -1.208  -0.580
C8    2.467   -0.925  -0.984
C9    3.035   0.279   -0.952
C10   0.210   -1.685  -1.748
N11   -1.109  -2.068  -1.262
H12   -3.818  0.248   1.240
H13   -2.114  -0.214  1.799
H14   -3.032  2.413   0.529
H15   -0.913  3.182   1.538
H16   -0.541  2.348   0.049
H17   0.213   1.450   2.855
H18   1.292   -0.421  1.757
H19   1.029   -1.986  0.191
H20   3.031   -1.785  -1.328
H21   4.059   0.417   -1.265
H22   2.489   1.145   -0.606
H23   0.693   -2.556  -2.192
H24   0.201   -0.886  -2.497
H25   -1.685  -2.395  -2.026
H26   -1.569  -1.255  -0.870